Conformers of CC(C)(C)[C@]1(OC(F)(F)F)CN[C@@H](CCc2nnn[nH]2)S[C@@H]1Cl, computed (gas phase, atoms numbered as in the SMILES, hydrogens last, ±0.1 kcal/mol)

| conformer | shape | ΔE (kcal/mol) |
| --- | --- | --- |
| 1 | C1-C2-C5-O6 154°; C2-C5-O6-C7 75°; C5-O6-C7-F8 30°; N12-C13-C14-C15 178°; C13-C14-C15-C16 55°; C2 on C5 equatorial; O6 on C5 axial; C14 on C13 equatorial; Cl23 on C22 axial | 0.00 |
| 2 | C1-C2-C5-O6 153°; C2-C5-O6-C7 76°; C5-O6-C7-F8 -94°; N12-C13-C14-C15 -48°; C13-C14-C15-C16 -50°; C2 on C5 equatorial; O6 on C5 axial; C14 on C13 equatorial; Cl23 on C22 axial | 0.44 |
| 3 | C1-C2-C5-O6 167°; C2-C5-O6-C7 -112°; C5-O6-C7-F8 152°; N12-C13-C14-C15 -56°; C13-C14-C15-C16 77°; C2 on C5 equatorial; O6 on C5 axial; C14 on C13 equatorial; Cl23 on C22 axial | 2.03 |
| 4 | C1-C2-C5-O6 49°; C2-C5-O6-C7 -111°; C5-O6-C7-F8 152°; N12-C13-C14-C15 -173°; C13-C14-C15-C16 177°; C2 on C5 equatorial; O6 on C5 axial; C14 on C13 equatorial; Cl23 on C22 axial | 3.26 |
| 5 | C1-C2-C5-O6 -85°; C2-C5-O6-C7 76°; C5-O6-C7-F8 27°; N12-C13-C14-C15 -64°; C13-C14-C15-C16 177°; C2 on C5 equatorial; O6 on C5 axial; C14 on C13 equatorial; Cl23 on C22 axial | 3.48 |